Calculated heats of reaction (isolated molecules, 298.15 K, ±0.6 kcal/mol)

reaction: heat of reaction (kcal/mol); ΔG (kcal/mol); log10 K
O=C(O)C1CCN(S)C1 + CN → CNC(=O)C1CCN(S)C1 + O: -7.8; -7.0; 5.1
O=C(O)C1CCN(S)C1 + CO → COC(=O)C1CCN(S)C1 + O: -5.1; -3.8; 2.8